# Conformers of CO[C@@H](CN[C@@]1(S)C[C@@](C)(CN)CN1)c1cnon1 (calculated, isolated molecules, atoms numbered as in the SMILES, hydrogens last, from a machine-learned potential, ±0.4 kJ/mol)

conformer  shape                                                                                                                       ΔE (kJ/mol)
1          C1-O2-C3-C4 168°; O2-C3-C4-N5 75°; C3-C4-N5-C6 -134°; C4-N5-C6-S7 -51°; N5-C6-S7-H27 -58°; hydrogen bond N12-H···O2 2.14 Å  0.00
2          C1-O2-C3-C4 166°; O2-C3-C4-N5 -60°; C3-C4-N5-C6 170°; C4-N5-C6-S7 75°; N5-C6-S7-H27 37°                                     15.41
3          C1-O2-C3-C4 80°; O2-C3-C4-N5 177°; C3-C4-N5-C6 180°; C4-N5-C6-S7 70°; N5-C6-S7-H27 40°; hydrogen bond N5-H···N12 2.11 Å     16.86
4          C1-O2-C3-C4 86°; O2-C3-C4-N5 179°; C3-C4-N5-C6 64°; C4-N5-C6-S7 56°; N5-C6-S7-H27 65°; hydrogen bond N14-H···N19 2.28 Å     18.82
5          C1-O2-C3-C4 168°; O2-C3-C4-N5 180°; C3-C4-N5-C6 -162°; C4-N5-C6-S7 72°; N5-C6-S7-H27 46°                                    25.53